**Heats of reaction, computed (isolated molecules, 298.15 K, from a machine-learned potential, ±3 kJ/mol)**

{"reaction": "C=Cc1cccc(C(N)=O)c1 + C -> C=C + Cc1cccc(C(N)=O)c1", "type": "exchange of groups with methane", "delta_h_kj_per_mol": 28, "delta_g_kj_per_mol": 22}
{"reaction": "C=Cc1cccc(C(N)=O)c1 + C -> C=Cc1cccc(C)c1 + NC=O", "type": "exchange of groups with methane", "delta_h_kj_per_mol": 34, "delta_g_kj_per_mol": 21}
{"reaction": "C=Cc1cccc(C(N)=O)c1 + BrBr -> NC(=O)c1cccc(C(Br)CBr)c1", "type": "addition of bromine to the C=C bond", "delta_h_kj_per_mol": -110, "delta_g_kj_per_mol": -61}
{"reaction": "C=Cc1cccc(C(N)=O)c1 + O -> CC(O)c1cccc(C(N)=O)c1", "type": "addition of water to the C=C bond", "delta_h_kj_per_mol": -42, "delta_g_kj_per_mol": 6}
{"reaction": "CS(=O)NC(N)=O + ClCl -> NC(=O)NS(=O)CCl + Cl", "type": "chlorination of a saturated carbon", "delta_h_kj_per_mol": -100, "delta_g_kj_per_mol": -96}
{"reaction": "CS(=O)NC(N)=O + O -> CS(=O)NC(=O)O + N", "type": "hydrolysis of the C(=O)-N bond", "delta_h_kj_per_mol": 7, "delta_g_kj_per_mol": 8}
{"reaction": "CS(=O)NC(N)=O + O -> CS(N)=O + NC(=O)O", "type": "hydrolysis of the C(=O)-N bond", "delta_h_kj_per_mol": -12, "delta_g_kj_per_mol": -16}
{"reaction": "CSc1cc(N(C)C)ccn1 + ClCl -> CSc1cc(N(C)CCl)ccn1 + Cl", "type": "chlorination of a saturated carbon", "delta_h_kj_per_mol": -134, "delta_g_kj_per_mol": -130}
{"reaction": "CSc1cc(N(C)C)ccn1 + O[N+](=O)[O-] -> CSc1cc(N(C)C)cc([N+](=O)[O-])n1 + O", "type": "nitration of the aromatic ring with nitric acid", "delta_h_kj_per_mol": -129, "delta_g_kj_per_mol": -124}
{"reaction": "CSc1cc(N(C)C)ccn1 + OO -> CN(C)c1ccnc(S(C)=O)c1 + O", "type": "oxidation of the sulfur atom with hydrogen peroxide", "delta_h_kj_per_mol": -212, "delta_g_kj_per_mol": -206}
{"reaction": "CSc1cc(N(C)C)ccn1 + ClCl -> CSc1nccc(N(C)C)c1Cl + Cl", "type": "chlorination of the aromatic ring", "delta_h_kj_per_mol": -105, "delta_g_kj_per_mol": -98}